Computed conformers of CC(=O)C/C=C(\C1CC1)[Si](C)(C)C (gas phase, atoms numbered as in the SMILES, hydrogens last, ±0.4 kJ/mol)

conformer: shape | energy above the lowest (kJ/mol)
- 1: C1-C2-C4-C5 -79°; C2-C4-C5-C6 106°; C5-C6-C7-C8 126°; C5-C6-Si10-C11 3° | 0.00
- 2: C1-C2-C4-C5 -63°; C2-C4-C5-C6 -108°; C5-C6-C7-C8 45°; C5-C6-Si10-C11 7° | 0.59
- 3: C1-C2-C4-C5 -170°; C2-C4-C5-C6 140°; C5-C6-C7-C8 119°; C5-C6-Si10-C11 125° | 1.08
- 4: C1-C2-C4-C5 -80°; C2-C4-C5-C6 128°; C5-C6-C7-C8 -132°; C5-C6-Si10-C11 -11° | 1.89